Heats of reaction, computed (isolated molecules, 298.15 K, ±0.7 kcal/mol)

reaction,type,ΔH (kcal/mol)
C=CCN=CCC + ClCl → C=CC(Cl)N=CCC + Cl,chlorination of a saturated carbon,-30.4
C=CCN=CCC + Br → CCC=NCC(C)Br,addition of hydrogen bromide to the C=C bond,-20.6
C=CCN=CCC + Br → CCC=NCCCBr,addition of hydrogen bromide to the C=C bond,-19.2
C=CCN=CCC + O → CCC=NCC(C)O,addition of water to the C=C bond,-15.0
CN(C)c1ccnc(CN)c1 + ClCl → CN(C)c1ccnc(C(N)Cl)c1 + Cl,chlorination of a saturated carbon,-35.2
CN(C)c1ccnc(CN)c1 + ClCl → CN(C)c1cc(Cl)nc(CN)c1 + Cl,chlorination of the aromatic ring,-31.8
CN(C)c1ccnc(CN)c1 + C → CN + Cc1cc(N(C)C)ccn1,exchange of groups with methane,4.8
CN(C)c1ccnc(CN)c1 + ClCl → CN(CCl)c1ccnc(CN)c1 + Cl,chlorination of a saturated carbon,-32.2
c1ccc(CCNCC2CC2)cc1 + ClCl → Clc1ccc(CCNCC2CC2)cc1 + Cl,chlorination of the aromatic ring,-28.9
c1ccc(CCNCC2CC2)cc1 + O[N+](=O)[O-] → O=[N+]([O-])c1ccccc1CCNCC1CC1 + O,nitration of the aromatic ring with nitric acid,-29.0
c1ccc(CCNCC2CC2)cc1 + ClCl → ClC(Cc1ccccc1)NCC1CC1 + Cl,chlorination of a saturated carbon,-36.9
c1ccc(CCNCC2CC2)cc1 + [H][H] → CCCCNCCc1ccccc1,opening of the three-membered ring with hydrogen,-35.4